# Acidities of CC(=O)c1csc(CN)n1, computed (isolated molecules, 298.15 K, ±0.5 kcal/mol)

| ion formed | atom | deprotonation enthalpy (kcal/mol) |
| --- | --- | --- |
| [CH2-]C(=O)c1csc(CN)n1 | C | 360.2 |
| CC(=O)c1csc(C[NH-])n1 | N | 375.2 |